Acidities (computed, isolated molecules, 298.15 K, ±1.9 kJ/mol):

**COC(=O)C=NCN**

ion formed: atom | deprotonation enthalpy (kJ/mol)
COC(=O)C=NC[NH-]: N | 1587.2

**COC(=O)CN=CN**

COC(=O)CN=C[NH-]: N | 1504.5
COC(=O)[CH-]N=CN: C | 1509.1

**COC=NCCN**

COC=NCC[NH-]: N | 1642.1

**COCC=NCC#N**

COCC=N[CH-]C#N: C | 1460.5

**COCC=NCC(C)=O**

COCC=N[CH-]C(C)=O: C | 1453.2
[CH2-]C(=O)CN=CCOC: C | 1500.8